**Computed bonds broken and formed (gas phase, 298.15 K, bond dissociation enthalpies in kcal/mol, ±0.5 kcal/mol)**

FC(Cl)Br + C -> CC(Cl)Br + F: ΔH -12.6 kcal/mol
  broken: C-F in FC(Cl)Br 107.8, C-H in C 104.7
  formed: C-C in CC(Cl)Br 88.8, F-H in F 136.3

O=[N+]([O-])c1cnncn1 + Cl -> O=[N+]([O-])c1cnnc(Cl)n1 + [H][H]: ΔH 17.2 kcal/mol
  broken: C-H in O=[N+]([O-])c1cnncn1 112.0, Cl-H in Cl 103.0
  formed: C-Cl in O=[N+]([O-])c1cnnc(Cl)n1 93.7, H-H in [H][H] 104.1

CC(=C=O)CCO + S -> CC(=C=O)CS + CO: ΔH 7.5 kcal/mol
  broken: C-C in CC(=C=O)CCO 75.8, S-H in S 90.9
  formed: C-S in CC(=C=O)CS 63.2, C-H in CO 96.0

O=C1CCC(=O)O1 + CCl -> C + O=C1CC(Cl)C(=O)O1: ΔH 0.8 kcal/mol
  broken: H-C in O=C1CCC(=O)O1 94.6, C-Cl in CCl 83.6
  formed: H-C in C 104.7, C-Cl in O=C1CC(Cl)C(=O)O1 72.7